**Calculated electron affinities of radicals (isolated molecules, 298.15 K, from a machine-learned potential, ±0.5 kcal/mol)**

| radical | anion | electron affinity (kcal/mol) |
| --- | --- | --- |
| C=COC([SiH3])C=C[CH]C(C)=O | C=COC([SiH3])C=C[CH-]C(C)=O | 50.5 |
| [CH2]C(=O)CC=CC([SiH3])OC=C | C=COC([SiH3])C=CCC([CH2-])=O | 48.9 |
| C=COCC=CC([O])=O | C=COCC=CC(=O)[O-] | 83.6 |